**Conformers, computed (isolated molecules, atoms numbered as in the SMILES, hydrogens last, machine-learned potential, ±0.1 kcal/mol)**

NC[C@H]1NC(=O)[C@@H]1S:

conformer	shape	energy above the lowest (kcal/mol)
1	H9-N1-C2-C3 -168°; N1-C2-C3-N4 66°; C5-C7-S8-H16 49°	0.00
2	H9-N1-C2-C3 66°; N1-C2-C3-N4 -54°; C5-C7-S8-H16 53°	0.12
3	H9-N1-C2-C3 -169°; N1-C2-C3-N4 64°; C5-C7-S8-H16 -41°	0.13
4	H9-N1-C2-C3 -62°; N1-C2-C3-N4 66°; C5-C7-S8-H16 49°	0.85
5	H9-N1-C2-C3 64°; N1-C2-C3-N4 -55°; C5-C7-S8-H16 178°	1.03

NC[C@H]1NC(=O)[C@@H]1c1ccc(F)cc1:

conformer	shape	energy above the lowest (kcal/mol)
1	H15-N1-C2-C3 73°; N1-C2-C3-N4 63°; C5-C7-C8-C9 -44°	0.00
2	H15-N1-C2-C3 74°; N1-C2-C3-N4 65°; C5-C7-C8-C9 -145°	0.02
3	H15-N1-C2-C3 168°; N1-C2-C3-N4 -175°; C5-C7-C8-C9 -161°	0.12
4	H15-N1-C2-C3 -177°; N1-C2-C3-N4 -55°; C5-C7-C8-C9 36°	0.28
5	H15-N1-C2-C3 167°; N1-C2-C3-N4 65°; C5-C7-C8-C9 -141°	0.51